# Reaction enthalpies from bond strengths, computed (isolated molecules, 298.15 K, bond dissociation enthalpies in kJ/mol, from a machine-learned potential, ±2 kJ/mol)

CC1CC(S(C)(=O)=O)CCC1=O + ClCl (chlorine) -> Cl (hydrogen chloride) + CC1CC(S(C)(=O)=O)CC(Cl)C1=O: ΔH -110.9 kJ/mol
  broken: H-C in CC1CC(S(C)(=O)=O)CCC1=O 384.3, Cl-Cl in ClCl (chlorine) 242.0
  formed: H-Cl in Cl (hydrogen chloride) 431.1, C-Cl in CC1CC(S(C)(=O)=O)CC(Cl)C1=O 306.1

CC1CCC(=O)C(N(C)C)C1 + C (methane) -> CC1CCC(=O)C(C)C1 + CNC (dimethylamine): ΔH -3.3 kJ/mol
  broken: C-N in CC1CCC(=O)C(N(C)C)C1 292.5, C-H in C (methane) 438.0
  formed: C-C in CC1CCC(=O)C(C)C1 341.2, N-H in CNC (dimethylamine) 392.6

CC1CCC(=O)C(S)C1 + N (ammonia) -> CN (methylamine) + O=C1CCCCC1S: ΔH 54.8 kJ/mol
  broken: C-C in CC1CCC(=O)C(S)C1 374.7, N-H in N (ammonia) 448.6
  formed: C-N in CN (methylamine) 352.4, C-H in O=C1CCCCC1S 416.1